Conformers, computed (isolated molecules, atoms numbered as in the SMILES, hydrogens last, ±0.4 kJ/mol)

**CCc1cc2ccc(S(C)(=O)=O)cc2o1**

| conformer | shape | ΔE (kJ/mol) |
| --- | --- | --- |
| 1 | C1-C2-C3-C4 0°; C7-C8-S9-C10 -87° | 0.00 |
| 2 | C1-C2-C3-C4 -116°; C7-C8-S9-C10 -85° | 0.51 |
| 3 | C1-C2-C3-C4 118°; C7-C8-S9-C10 -84° | 0.58 |
| 4 | C1-C2-C3-C4 116°; C7-C8-S9-C10 -89° | 0.59 |

**CS[C@H](OC(=O)c1nsnc1Cl)[Si](C)(C)C/C=N/O**

| conformer | shape | ΔE (kJ/mol) |
| --- | --- | --- |
| 1 | C1-S2-C3-O4 -79°; S2-C3-O4-C5 107°; C3-O4-C5-O6 -9°; O4-C5-C7-N8 -177°; S2-C3-Si13-C14 35° | 0.00 |
| 2 | C1-S2-C3-O4 -94°; S2-C3-O4-C5 85°; C3-O4-C5-O6 -1°; O4-C5-C7-N8 -23°; S2-C3-Si13-C14 -75° | 1.31 |
| 3 | C1-S2-C3-O4 -69°; S2-C3-O4-C5 -77°; C3-O4-C5-O6 -7°; O4-C5-C7-N8 -19°; S2-C3-Si13-C14 31° | 3.39 |
| 4 | C1-S2-C3-O4 -72°; S2-C3-O4-C5 121°; C3-O4-C5-O6 3°; O4-C5-C7-N8 30°; S2-C3-Si13-C14 -179° | 5.67 |

**CC(C)(C)[C@]1(CN)COC[C@@H](NN)C1**

| conformer | shape | ΔE (kJ/mol) |
| --- | --- | --- |
| 1 | C1-C2-C5-C6 72°; C2-C5-C6-N7 -165°; C5-C6-N7-H26 170°; C10-C11-N12-N13 -53°; C11-N12-N13-H34 96°; C2 on C5 equatorial; C6 on C5 axial; N12 on C11 axial; hydrogen bond N7-H···O9 2.20 Å; hydrogen bond N12-H···N7 1.97 Å | 0.00 |
| 2 | C1-C2-C5-C6 168°; C2-C5-C6-N7 178°; C5-C6-N7-H26 177°; C10-C11-N12-N13 -179°; C11-N12-N13-H34 148°; hydrogen bond N7-H···O9 2.22 Å; hydrogen bond N12-H···N7 2.06 Å | 1.47 |
| 3 | C1-C2-C5-C6 -80°; C2-C5-C6-N7 69°; C5-C6-N7-H26 -76°; C10-C11-N12-N13 -173°; C11-N12-N13-H34 -77° | 5.96 |
| 4 | C1-C2-C5-C6 -169°; C2-C5-C6-N7 180°; C5-C6-N7-H26 54°; C10-C11-N12-N13 -59°; C11-N12-N13-H34 -153°; hydrogen bond N7-H···O9 2.17 Å | 12.05 |
| 5 | C1-C2-C5-C6 -168°; C2-C5-C6-N7 179°; C5-C6-N7-H26 54°; C10-C11-N12-N13 75°; C11-N12-N13-H34 30°; hydrogen bond N7-H···O9 2.18 Å | 12.10 |

**CC(=O)N(C)Cc1cccs1**

| conformer | shape | ΔE (kJ/mol) |
| --- | --- | --- |
| 1 | C1-C2-N4-C5 15°; C2-N4-C6-C7 -88°; N4-C6-C7-C8 -110° | 0.00 |
| 2 | C1-C2-N4-C5 15°; C2-N4-C6-C7 -85°; N4-C6-C7-C8 78° | 0.72 |
| 3 | C1-C2-N4-C5 -17°; C2-N4-C6-C7 88°; N4-C6-C7-C8 -73° | 1.07 |
| 4 | C1-C2-N4-C5 -176°; C2-N4-C6-C7 -104°; N4-C6-C7-C8 -128° | 3.30 |
| 5 | C1-C2-N4-C5 -177°; C2-N4-C6-C7 -85°; N4-C6-C7-C8 10° | 3.41 |

**C=Cc1cccc(OC)c1**

| conformer | shape | ΔE (kJ/mol) |
| --- | --- | --- |
| 1 | C1-C2-C3-C4 178°; C6-C7-O8-C9 -179° | 0.00 |
| 2 | C1-C2-C3-C4 -2°; C6-C7-O8-C9 1° | 0.61 |
| 3 | C1-C2-C3-C4 -175°; C6-C7-O8-C9 0° | 1.07 |
| 4 | C1-C2-C3-C4 -7°; C6-C7-O8-C9 180° | 1.28 |

**NC(=O)N1CCC(Br)CC1**

| conformer | shape | ΔE (kJ/mol) |
| --- | --- | --- |
| 1 | H11-N1-C2-O3 -146°; N1-C2-N4-C5 171° | 0.00 |
| 2 | H11-N1-C2-O3 14°; N1-C2-N4-C5 -27° | 2.12 |
| 3 | H11-N1-C2-O3 -146°; N1-C2-N4-C5 25° | 4.08 |
| 4 | H11-N1-C2-O3 14°; N1-C2-N4-C5 -24° | 4.49 |
| 5 | H11-N1-C2-O3 -13°; N1-C2-N4-C5 9° | 20.67 |